Reaction energies, computed (gas phase, 298.15 K, from a machine-learned potential, ±0.7 kcal/mol)

| reaction | reaction enthalpy (kcal/mol) | ΔG (kcal/mol) | log10 K |
| --- | --- | --- | --- |
| CC(C)C1CCC(Cl)CC1 + ClCl ⇌ CC(C)(Cl)C1CCC(Cl)CC1 + Cl | -33.3 | -32.2 | 23.6 |
| CC(C)C1CCC(S)CC1 + ClCl ⇌ CC(C)C1CCC(S)(Cl)CC1 + Cl | -30.7 | -29.6 | 21.7 |
| CC1CCC(Br)CC1 + Cl ⇌ CC1CCC(Cl)CC1 + Br | 1.9 | 1.9 | -1.4 |